**Calculated geometry (gas phase, Å, at the energy minimum)**

C=Cc1cnccc1C, C8H9N:

Rotational constants (GHz): 2.525, 1.586, 0.993

18
C=Cc1cnccc1C
C 0.259 2.667 0.939
C 0.375 1.340 1.051
C -0.280 0.369 0.164
C -1.531 0.642 -0.395
N -2.186 -0.167 -1.228
C -1.591 -1.323 -1.527
C -0.361 -1.708 -1.009
C 0.321 -0.860 -0.143
C 1.656 -1.245 0.425
H -0.318 3.122 0.146
H 0.755 3.328 1.635
H 0.999 0.937 1.840
H -2.037 1.564 -0.134
H -2.125 -1.974 -2.207
H 0.065 -2.663 -1.285
H 1.998 -2.186 0.001
H 1.600 -1.363 1.508
H 2.404 -0.480 0.219

C=Cc1cnccc1C(=O)O, C8H7NO2:

Rotational constants (GHz): 1.428, 1.170, 0.651

18
C=Cc1cnccc1C(=O)O
C -0.130 1.641 2.415
C -0.478 0.573 1.691
C 0.282 0.126 0.513
C 1.681 0.226 0.530
N 2.486 -0.121 -0.470
C 1.913 -0.626 -1.566
C 0.546 -0.807 -1.690
C -0.291 -0.425 -0.643
C -1.765 -0.576 -0.786
O -2.594 -0.163 -0.017
O -2.104 -1.243 -1.910
H 0.709 2.267 2.143
H -0.702 1.925 3.285
H -1.358 0.010 1.958
H 2.164 0.596 1.424
H 2.580 -0.902 -2.372
H 0.130 -1.228 -2.592
H -3.069 -1.274 -1.914

C=Cc1cnccc1C1CC1, C10H11N:

Rotational constants (GHz): 1.461, 1.071, 0.650

22
C=Cc1cnccc1C1CC1
C 1.763 1.698 2.098
C 0.903 1.341 1.139
C 1.027 0.131 0.315
C 2.282 -0.372 -0.036
N 2.484 -1.466 -0.769
C 1.395 -2.107 -1.198
C 0.100 -1.683 -0.931
C -0.108 -0.540 -0.167
C -1.471 -0.044 0.161
C -2.088 1.048 -0.679
C -2.645 -0.347 -0.720
H 2.613 1.081 2.358
H 1.625 2.613 2.653
H 0.043 1.970 0.942
H 3.172 0.160 0.278
H 1.567 -3.000 -1.785
H -0.739 -2.252 -1.306
H -1.678 0.023 1.221
H -2.657 1.814 -0.175
H -1.523 1.380 -1.537
H -2.471 -0.919 -1.618
H -3.596 -0.529 -0.244

C=Cc1cnccc1C=O, C8H7NO:

Rotational constants (GHz): 1.830, 1.391, 0.800

17
C=Cc1cnccc1C=O
C -2.409 -1.170 -0.860
C -1.668 -0.614 0.103
C -0.384 0.052 -0.157
C -0.196 0.762 -1.350
N 0.927 1.385 -1.703
C 1.948 1.346 -0.843
C 1.868 0.705 0.384
C 0.695 0.046 0.741
C 0.691 -0.635 2.060
O -0.214 -1.291 2.519
H -2.081 -1.199 -1.890
H -3.356 -1.635 -0.627
H -1.997 -0.664 1.130
H -1.020 0.843 -2.047
H 2.852 1.855 -1.147
H 2.714 0.709 1.058
H 1.628 -0.496 2.629

C=Cc1cnccc1CN, C8H10N2:

Rotational constants (GHz): 1.695, 1.354, 0.804

20
C=Cc1cnccc1CN
C -0.389 2.737 0.683
C 0.210 1.548 0.797
C 0.331 0.567 -0.292
C 0.491 0.992 -1.614
N 0.585 0.180 -2.667
C 0.540 -1.131 -2.420
C 0.414 -1.663 -1.143
C 0.305 -0.814 -0.048
C 0.099 -1.369 1.340
N -1.242 -1.173 1.889
H -0.425 3.422 1.517
H -0.863 3.047 -0.238
H 0.638 1.272 1.754
H 0.567 2.052 -1.823
H 0.616 -1.782 -3.281
H 0.396 -2.736 -1.005
H 0.305 -2.439 1.327
H 0.812 -0.923 2.032
H -1.926 -1.599 1.276
H -1.464 -0.186 1.917

C=Cc1cnccc1F, C7H6FN:

Rotational constants (GHz): 3.113, 1.486, 1.006

15
C=Cc1cnccc1F
C 0.096 -0.630 2.632
C -0.153 -1.093 1.401
C -0.086 -0.367 0.133
C -0.393 -1.046 -1.054
N -0.377 -0.523 -2.277
C -0.036 0.764 -2.377
C 0.293 1.556 -1.285
C 0.260 0.970 -0.037
F 0.574 1.723 1.023
H 0.388 0.389 2.823
H 0.003 -1.294 3.478
H -0.444 -2.132 1.293
H -0.670 -2.092 -0.988
H -0.022 1.182 -3.374
H 0.567 2.594 -1.393